## Tautomeric equilibria (computed, gas phase, 298.15 K, machine-learned potential, ±0.03 eV)

tautomer A: tautomer B | ΔH (A to B) (eV) | ΔG (A to B) (eV) | B at equilibrium (%)
CN(C)c1ccc2ccc(O)nc2c1: CN(C)c1ccc2c(c1)=NC(=O)CC=2 | 1.363 | 1.307 | <1
CN(C)c1ccc2ccc(O)nc2c1: CN(C)c1ccc2ccc(=O)[nH]c2c1 | -0.141 | -0.151 | >99
CN(C)c1ccc2ccc(S)cc2n1: CN(C)c1ccc2ccc(=S)cc-2[nH]1 | 0.851 | 0.860 | <1
CN(C)c1ccc2ccc(S)cc2n1: CN(C)c1ccc2c(n1)CC(=S)C=C2 | 0.671 | 0.665 | <1